Proton affinities, calculated (gas phase, 298.15 K, machine-learned potential, ±0.5 kcal/mol):

**CCC(=O)CC(O)C(C)C**

ion formed: atom, proton affinity (kcal/mol)
- CCC(=[OH+])CC(O)C(C)C: O, 211.0

**CCC(O)CC(=O)Cc1ccc(C)cc1**

- CCC(O)CC(=[OH+])Cc1ccc(C)cc1: O, 214.9

**CCC(O)CC(C)=O**

- CCC(O)CC(C)=[OH+]: O, 209.3

**CCCC(=O)CC(O)C(C)(C)C**

- CCCC(=[OH+])CC(O)C(C)(C)C: O, 213.0

**CCCC(=O)CC(O)c1ccc([N+](=O)[O-])cc1**

- CCCC(=[OH+])CC(O)c1ccc([N+](=O)[O-])cc1: O, 204.3

**CN(C)CC(=O)CC(O)O**

- C[NH+](C)CC(=O)CC(O)O: N, 231.3

**COC(=O)C(O)CC(=O)CCC(C)=O**

- COC(=O)C(O)CC(=[OH+])CCC(C)=O: O, 218.4
- COC(=[OH+])C(O)CC(=O)CCC(C)=O: O, 215.4
- COC(=O)C(O)CC(=O)CCC(C)=[OH+]: O, 215.2
- C[OH+]C(=O)C(O)CC(=O)CCC(C)=O: O, 197.6

**COC(=O)C(O)CC(=O)CS**

- COC(=O)C(O)CC(=[OH+])CS: O, 207.2
- COC(=[OH+])C(O)CC(=O)CS: O, 205.4
- COC(=O)C(O)CC(=O)C[SH2+]: S, 192.1

**COC(=O)CC(=O)CC(O)c1ccccc1**

- COC(=[OH+])CC(=O)CC(O)c1ccccc1: O, 214.7
- COC(=O)CC(=[OH+])CC(O)c1ccccc1: O, 213.3
- COC(=O)CC(=O)CC([OH2+])c1ccccc1: O, 211.6

**COCC(=O)CC(N)O**

- COCC(=O)CC([NH3+])O: N, 222.1
- COCC(=[OH+])CC(N)O: O, 206.7

**COCC(=O)CC(O)Br**

- COCC(=[OH+])CC(O)Br: O, 201.7
- C[OH+]CC(=O)CC(O)Br: O, 199.7

**COCC(=O)CC(O)C#N**

- COCC(=[OH+])CC(O)C#N: O, 197.0
- C[OH+]CC(=O)CC(O)C#N: O, 196.1
- COCC(=O)CC(O)C#[NH+]: N, 192.7